Calculated electron affinities of radicals (isolated molecules, 298.15 K, from a machine-learned potential, ±0.5 kcal/mol)

| radical | anion | electron affinity (kcal/mol) |
| --- | --- | --- |
| CSC1CCC(C[NH])C1 | CSC1CCC(C[NH-])C1 | 22.3 |
| COCOC(=O)[C](C)O | COCOC(=O)[C-](C)O | 30.6 |
| CON1CCC(F)[CH]C1=O | CON1CCC(F)[CH-]C1=O | 52.6 |
| COCOC(=O)C(C)[O] | COCOC(=O)C(C)[O-] | 55.4 |
| COC(=O)c1cccc(C([O])=O)n1 | COC(=O)c1cccc(C(=O)[O-])n1 | 85.8 |